**Conformers, computed (isolated molecules, atoms numbered as in the SMILES, hydrogens last, ±0.1 kcal/mol)**

CC(=O)CO/C=C\O:

conformer: shape | ΔE (kcal/mol)
1: C1-C2-C4-O5 177°; C2-C4-O5-C6 -87°; C4-O5-C6-C7 111°; C6-C7-O8-H16 -18°; hydrogen bond O8-H···O3 1.93 Å | 0.00
2: C1-C2-C4-O5 -22°; C2-C4-O5-C6 -75°; C4-O5-C6-C7 146°; C6-C7-O8-H16 2° | 1.11
3: C1-C2-C4-O5 2°; C2-C4-O5-C6 175°; C4-O5-C6-C7 146°; C6-C7-O8-H16 -1° | 1.93
4: C1-C2-C4-O5 -178°; C2-C4-O5-C6 -72°; C4-O5-C6-C7 -135°; C6-C7-O8-H16 -1° | 2.42
5: C1-C2-C4-O5 172°; C2-C4-O5-C6 174°; C4-O5-C6-C7 -141°; C6-C7-O8-H16 -1° | 3.25

CC(=O)CO/C=C/OC(F)(F)F:

1: C1-C2-C4-O5 -28°; C2-C4-O5-C6 -72°; C4-O5-C6-C7 0°; C6-C7-O8-C9 -119°; C7-O8-C9-F10 -178° | 0.00
2: C1-C2-C4-O5 2°; C2-C4-O5-C6 180°; C4-O5-C6-C7 2°; C6-C7-O8-C9 124°; C7-O8-C9-F10 177° | 0.24
3: C1-C2-C4-O5 -173°; C2-C4-O5-C6 75°; C4-O5-C6-C7 1°; C6-C7-O8-C9 121°; C7-O8-C9-F10 -62° | 2.03
4: C1-C2-C4-O5 180°; C2-C4-O5-C6 -180°; C4-O5-C6-C7 0°; C6-C7-O8-C9 -180°; C7-O8-C9-F10 60° | 3.12

CC(=O)CO/C=C\OC(F)(F)F:

1: C1-C2-C4-O5 -12°; C2-C4-O5-C6 -81°; C4-O5-C6-C7 11°; C6-C7-O8-C9 147°; C7-O8-C9-F10 179° | 0.00
2: C1-C2-C4-O5 172°; C2-C4-O5-C6 -70°; C4-O5-C6-C7 -3°; C6-C7-O8-C9 151°; C7-O8-C9-F10 62° | 0.01
3: C1-C2-C4-O5 -20°; C2-C4-O5-C6 -79°; C4-O5-C6-C7 157°; C6-C7-O8-C9 169°; C7-O8-C9-F10 60° | 0.11
4: C1-C2-C4-O5 1°; C2-C4-O5-C6 -180°; C4-O5-C6-C7 176°; C6-C7-O8-C9 -167°; C7-O8-C9-F10 -59° | 0.40
5: C1-C2-C4-O5 -169°; C2-C4-O5-C6 -71°; C4-O5-C6-C7 -169°; C6-C7-O8-C9 -177°; C7-O8-C9-F10 -180° | 1.19

CC(=O)CO/C=C/S(C)(=O)=O:

1: C1-C2-C4-O5 -27°; C2-C4-O5-C6 -73°; C4-O5-C6-C7 2°; C6-C7-S8-C9 114° | 0.00
2: C1-C2-C4-O5 -5°; C2-C4-O5-C6 179°; C4-O5-C6-C7 0°; C6-C7-S8-C9 -111° | 0.34
3: C1-C2-C4-O5 -12°; C2-C4-O5-C6 177°; C4-O5-C6-C7 0°; C6-C7-S8-C9 -112° | 0.35
4: C1-C2-C4-O5 -173°; C2-C4-O5-C6 -77°; C4-O5-C6-C7 1°; C6-C7-S8-C9 -106° | 0.87